## Computed deprotonation enthalpies (gas phase, 298.15 K, ±0.019 eV)

### CC(C)C(CN)CCN

| ion formed | atom | deprotonation enthalpy (eV) |
| --- | --- | --- |
| CC(C)C(C[NH-])CCN | N | 16.703 |
| CC(C)C(CN)CC[NH-] | N | 16.789 |

### CC(C)CCCN

| ion formed | atom | deprotonation enthalpy (eV) |
| --- | --- | --- |
| CC(C)CCC[NH-] | N | 17.137 |

### CC(CN)B(O)O

| ion formed | atom | deprotonation enthalpy (eV) |
| --- | --- | --- |
| CC(CN)B([O-])O | O | 15.939 |

### CC(CN)C(C)(C)C

| ion formed | atom | deprotonation enthalpy (eV) |
| --- | --- | --- |
| CC(C[NH-])C(C)(C)C | N | 17.053 |

### CC(CN)C(N)=O

| ion formed | atom | deprotonation enthalpy (eV) |
| --- | --- | --- |
| CC(CN)C([NH-])=O | N | 15.515 |
| C[C-](CN)C(N)=O | C | 16.267 |

### CC(CN)C1CO1

| ion formed | atom | deprotonation enthalpy (eV) |
| --- | --- | --- |
| CC(C[NH-])C1CO1 | N | 16.974 |

### CC(CN)CC#N

| ion formed | atom | deprotonation enthalpy (eV) |
| --- | --- | --- |
| CC([CH-]C#N)CN | C | 16.090 |
| CC(C[NH-])CC#N | N | 16.635 |